Isomers, computed (gas phase, 298.15 K)

C9H9NO2 (±0.9 kJ/mol)

{"isomer": "O=C(O)C/C=C/c1ccncc1", "enthalpy_above_the_lowest_of_these_kj_per_mol": 0}
{"isomer": "O=C(O)C/C=C\\c1ccncc1", "enthalpy_above_the_lowest_of_these_kj_per_mol": 7}

C16H30ClF2NOSi (±1.3 kJ/mol)

{"isomer": "C[Si](C)(C)[C@@H]1CCC[C@@H](C(F)F)[C@@H](O[C@H](Cl)[C@H]2CCNC2)C1", "enthalpy_above_the_lowest_of_these_kj_per_mol": 0}
{"isomer": "C[Si](C)(C)[C@@H]1CCC[C@@H](C(F)F)[C@@H](O[C@H](Cl)[C@@H]2CCNC2)C1", "enthalpy_above_the_lowest_of_these_kj_per_mol": 5}
{"isomer": "C[Si](C)(C)[C@@H]1CCC[C@H](C(F)F)[C@@H](O[C@@H](Cl)[C@@H]2CCNC2)C1", "enthalpy_above_the_lowest_of_these_kj_per_mol": 13}
{"isomer": "C[Si](C)(C)[C@@H]1CCC[C@H](C(F)F)[C@H](O[C@@H](Cl)[C@@H]2CCNC2)C1", "enthalpy_above_the_lowest_of_these_kj_per_mol": 5}

C8H16N2O (±0.9 kJ/mol)

{"isomer": "ON[C@@]12CCCN[C@@H]1CCC2", "enthalpy_above_the_lowest_of_these_kj_per_mol": 0}
{"isomer": "ON[C@@]12CCCN[C@H]1CCC2", "enthalpy_above_the_lowest_of_these_kj_per_mol": 0}

C10H7F3N2O3 (±3 kJ/mol)

{"isomer": "O=C1N[C@@H](c2ccc([N+](=O)[O-])cc2)[C@@H]1C(F)(F)F", "enthalpy_above_the_lowest_of_these_kj_per_mol": 323}
{"isomer": "O=C1N[C@@H]([N+](=O)[O-])[C@@H]1c1ccc(C(F)(F)F)cc1", "enthalpy_above_the_lowest_of_these_kj_per_mol": 323}
{"isomer": "O=C1NC(=O)[C@@H](c2ccncc2)[C@@H]1OC(F)(F)F", "enthalpy_above_the_lowest_of_these_kj_per_mol": 0}
{"isomer": "FC(F)(F)Oc1nc(OCc2ccccc2)no1", "enthalpy_above_the_lowest_of_these_kj_per_mol": 215}
{"isomer": "O=C(CC(F)(F)F)/N=C/c1ccc([N+](=O)[O-])cc1", "enthalpy_above_the_lowest_of_these_kj_per_mol": 327}
{"isomer": "O[C@@](OC(F)(F)F)(c1ccccc1)c1ncon1", "enthalpy_above_the_lowest_of_these_kj_per_mol": 172}
{"isomer": "N#C[C@@H](Cc1ccc([N+](=O)[O-])cc1)OC(F)(F)F", "enthalpy_above_the_lowest_of_these_kj_per_mol": 349}

C12H20O3 (±1 kJ/mol)

{"isomer": "CC(=O)C[C@@H](C)[C@@H](CO)[C@]12CC[C@H]1OC2", "enthalpy_above_the_lowest_of_these_kj_per_mol": 0}
{"isomer": "CC(=O)C[C@@H](C)[C@@H](CO)[C@@]12CC[C@@H]1OC2", "enthalpy_above_the_lowest_of_these_kj_per_mol": 0}

C6H9N3O5S2 (±3 kJ/mol)

{"isomer": "CS(=O)(=O)c1cc([C@@H](O)S(N)(=O)=O)ncn1", "enthalpy_above_the_lowest_of_these_kj_per_mol": 48}
{"isomer": "CS(=O)(=O)c1nnc(S[C@@H](CO)C(N)=O)o1", "enthalpy_above_the_lowest_of_these_kj_per_mol": 96}
{"isomer": "NS(=O)(=O)c1cccnc1[C@@H](O)S(N)(=O)=O", "enthalpy_above_the_lowest_of_these_kj_per_mol": 0}

C7H13BO3S (±0.9 kJ/mol)

{"isomer": "OB(O)[C@@H]1C[C@@H]2[C@H](S)CO[C@H]2C1", "enthalpy_above_the_lowest_of_these_kj_per_mol": 49}
{"isomer": "OB(O)[C@@H]1C[C@@H]2[C@H](C1)OC[C@@H]2S", "enthalpy_above_the_lowest_of_these_kj_per_mol": 0}
{"isomer": "OB(O)[C@@H]1C[C@@H]2[C@@H](S)CO[C@@H]2C1", "enthalpy_above_the_lowest_of_these_kj_per_mol": 0}
{"isomer": "OB(O)[C@@H]1C[C@H]2[C@@H](S)CO[C@@H]2C1", "enthalpy_above_the_lowest_of_these_kj_per_mol": 50}

C7H10O2 (±1.7 kJ/mol)

{"isomer": "COC(=O)C1=CCCC1", "enthalpy_above_the_lowest_of_these_kj_per_mol": 0}
{"isomer": "C=C/C=C(\\C)C(=O)CO", "enthalpy_above_the_lowest_of_these_kj_per_mol": 87}
{"isomer": "C#CCCCCC(=O)O", "enthalpy_above_the_lowest_of_these_kj_per_mol": 81}